**Conformers of CC(=O)O[C@H]1CO[C@@H](C(N)=O)C1, calculated (isolated molecules, atoms numbered as in the SMILES, hydrogens last, machine-learned potential, ±0.1 kcal/mol)**

conformer: shape | ΔE (kcal/mol)
1: C1-C2-O4-C5 169°; C2-O4-C5-C6 175°; O7-C8-C9-N10 -21°; C8-C9-N10-H20 178° | 0.00
2: C1-C2-O4-C5 -180°; C2-O4-C5-C6 78°; O7-C8-C9-N10 -10°; C8-C9-N10-H20 -178° | 0.65
3: C1-C2-O4-C5 178°; C2-O4-C5-C6 75°; O7-C8-C9-N10 4°; C8-C9-N10-H20 -176° | 2.65